Effects of one substituent, computed (gas phase, 298.15 K, ±0.5 kcal/mol):

**Bond dissociation enthalpy**

substituent: molecule, product, bond dissociation enthalpy (kcal/mol)
chloro: O=CN1CC(Cl)CC1=O, O=CN1[CH]C(Cl)CC1=O + [H], 93.3
tert-butyl: CC(C)(C)C1CC(=O)N(C=O)C1, CC(C)(C)C1[CH]N(C=O)C(=O)C1 + [H], 93.9
formyl: O=CC1CC(=O)N(C=O)C1, O=CC1[CH]N(C=O)C(=O)C1 + [H], 94.0
aminomethyl: NCC1CC(=O)N(C=O)C1, NCC1[CH]N(C=O)C(=O)C1 + [H], 94.1
mercapto: O=CN1CC(S)CC1=O, O=CN1[CH]C(S)CC1=O + [H], 94.6
phenyl: O=CN1CC(c2ccccc2)CC1=O, O=CN1[CH]C(c2ccccc2)CC1=O + [H], 94.7
trifluoromethyl: O=CN1CC(C(F)(F)F)CC1=O, O=CN1[CH]C(C(F)(F)F)CC1=O + [H], 94.8
fluoro: O=CN1CC(F)CC1=O, O=CN1[CH]C(F)CC1=O + [H], 94.9
acetamido: CC(=O)NC1CC(=O)N(C=O)C1, CC(=O)NC1[CH]N(C=O)C(=O)C1 + [H], 95.0
methyl: CC1CC(=O)N(C=O)C1, CC1[CH]N(C=O)C(=O)C1 + [H], 95.1
amino: NC1CC(=O)N(C=O)C1, NC1[CH]N(C=O)C(=O)C1 + [H], 95.5
ethynyl: C#CC1CC(=O)N(C=O)C1, C#CC1[CH]N(C=O)C(=O)C1 + [H], 96.2

substituent: molecule, product, bond dissociation enthalpy (kcal/mol)
hydroxymethyl: OCc1ccc(C(F)(F)F)cc1, OCc1c[c]c(C(F)(F)F)cc1 + [H], 113.5
isopropenyl: C=C(C)c1ccc(C(F)(F)F)cc1, C=C(C)c1c[c]c(C(F)(F)F)cc1 + [H], 114.0
allyl: C=CCc1ccc(C(F)(F)F)cc1, C=CCc1c[c]c(C(F)(F)F)cc1 + [H], 114.0
2-oxopropyl: CC(=O)Cc1ccc(C(F)(F)F)cc1, CC(=O)Cc1c[c]c(C(F)(F)F)cc1 + [H], 114.1
dimethylphosphoryl: CP(C)(=O)c1ccc(C(F)(F)F)cc1, CP(C)(=O)c1c[c]c(C(F)(F)F)cc1 + [H], 114.2
hydroxy: Oc1ccc(C(F)(F)F)cc1, Oc1c[c]c(C(F)(F)F)cc1 + [H], 114.2
fluoromethyl: FCc1ccc(C(F)(F)F)cc1, FCc1c[c]c(C(F)(F)F)cc1 + [H], 114.2
chloromethyl: FC(F)(F)c1ccc(CCl)cc1, FC(F)(F)c1[c]cc(CCl)cc1 + [H], 114.4
ethynyl: C#Cc1ccc(C(F)(F)F)cc1, C#Cc1c[c]c(C(F)(F)F)cc1 + [H], 114.4
phosphono: O=P(O)(O)c1ccc(C(F)(F)F)cc1, O=P(O)(O)c1c[c]c(C(F)(F)F)cc1 + [H], 114.4
cyanomethyl: N#CCc1ccc(C(F)(F)F)cc1, N#CCc1c[c]c(C(F)(F)F)cc1 + [H], 114.5
sulfooxy: O=S(=O)(O)Oc1ccc(C(F)(F)F)cc1, O=S(=O)(O)Oc1c[c]c(C(F)(F)F)cc1 + [H], 114.7

**Deprotonation enthalpy**

substituent: molecule, product, deprotonation enthalpy (kcal/mol)
nitro: C=C=CC[N+](=O)[O-], C=C=C[CH-][N+](=O)[O-], 343.1
formyl: C=C=CCC=O, C=C=C[CH-]C=O, 349.8
acetyl: C=C=CCC(C)=O, C=C=C[CH-]C(C)=O, 352.4
carboxy: C=C=CCC(=O)O, C=C=C[CH-]C(=O)O, 353.7
methylsulfonyl: C=C=CCS(C)(=O)=O, C=C=C[CH-]S(C)(=O)=O, 355.3
cyano: C=C=CCC#N, C=C=C[CH-]C#N, 356.2
methoxycarbonyl: C=C=CCC(=O)OC, C=C=C[CH-]C(=O)OC, 356.3
carbamoyl: C=C=CCC(N)=O, C=C=C[CH-]C(N)=O, 359.1
methylsulfinyl: C=C=CCS(C)=O, C=C=C[CH-]S(C)=O, 363.2